**Electron affinities of radicals, calculated (gas phase, 298.15 K, from a machine-learned potential, ±0.02 eV)**

radical	anion	electron affinity (eV)
[CH2]S(=O)(=O)C1OC1C#N	[CH2-]S(=O)(=O)C1OC1C#N	3.009
CS(=O)(=O)[C]1OC1C#N	CS(=O)(=O)[C-]1OC1C#N	2.981
CS(=O)(=O)C1O[C]1C#N	CS(=O)(=O)C1O[C-]1C#N	2.789
CC(C)C[CH]S(C)=O	CC(C)C[CH-]S(C)=O	1.537
[CH2]S(=O)CCC(C)C	[CH2-]S(=O)CCC(C)C	1.741
CCCC(=O)C(=O)[CH]S	CCCC(=O)C(=O)[CH-]S	2.235
CCCC(=O)C(=O)C[S]	CCCC(=O)C(=O)C[S-]	2.860
C=CC1C[N]CCO1	C=CC1C[N-]CCO1	1.034
[O]C(=O)CC1CN1	O=C([O-])CC1CN1	3.691
O=C(O)[CH]C1CN1	O=C(O)[CH-]C1CN1	1.890